Reaction thermochemistry, calculated (gas phase, 298.15 K, machine-learned potential, ±0.03 eV)

| reaction | reaction enthalpy (eV) | ΔG (eV) |
| --- | --- | --- |
| C=C(C)N1CC1F + Cl (hydrogen chloride) ⇌ CC(CCl)N1CC1F | -0.469 | -0.012 |
| C=C(C)N1CC1F + [H][H] (hydrogen) ⇌ CC(C)N1CC1F | -1.178 | -0.799 |
| C=C(C)N1CC1F + C (methane) ⇌ C=CN1CC1F + CC (ethane) | 0.324 | 0.288 |
| C=C(C)N1CC1F + O (water) ⇌ CC(C)(O)N1CC1F | -0.636 | -0.133 |
| C=C(C)N1CC1F + Br (hydrogen bromide) ⇌ CC(C)(Br)N1CC1F | -0.858 | -0.373 |
| C=C(C)N1CC1F + O (water) ⇌ CC(CO)N1CC1F | -0.263 | 0.228 |
| C=C(C)N1CC1F + Cl (hydrogen chloride) ⇌ CC(C)(Cl)N1CC1F | -0.782 | -0.297 |
| C=C(C)N1CC1F + ClCl (chlorine) ⇌ C=C(C)N1CC1(F)Cl + Cl (hydrogen chloride) | -1.212 | -1.176 |
| C=CC1CN1[N+](=O)[O-] + ClCl (chlorine) ⇌ C=CC1C(Cl)N1[N+](=O)[O-] + Cl (hydrogen chloride) | -1.100 | -1.068 |
| C=CC1CN1[N+](=O)[O-] + C=CC=C (1,3-butadiene) ⇌ O=[N+]([O-])N1CC1C1CC=CCC1 | -1.783 | -1.143 |
| C=CC1CN1[N+](=O)[O-] + Br (hydrogen bromide) ⇌ CC(Br)C1CN1[N+](=O)[O-] | -0.840 | -0.375 |
| C=CC1CN1[N+](=O)[O-] + BrBr (bromine) ⇌ O=[N+]([O-])N1CC1C(Br)CBr | -1.123 | -0.628 |
| C=CC1CN1[N+](=O)[O-] + O (water) ⇌ O=[N+]([O-])N1CC1CCO | -0.439 | 0.037 |
| C=CC1CN1[N+](=O)[O-] + C (methane) ⇌ C=C (ethylene) + CC1CN1[N+](=O)[O-] | 0.178 | 0.141 |
| C=CC1CN1[N+](=O)[O-] + Cl (hydrogen chloride) ⇌ CC(Cl)C1CN1[N+](=O)[O-] | -0.750 | -0.287 |
| C=CC1CN1[N+](=O)[O-] + [H][H] (hydrogen) ⇌ CCC1CN1[N+](=O)[O-] | -1.346 | -0.975 |
| C=CCC1CN1C(=C)C + C (methane) ⇌ C=CCC1CN1C=C + CC (ethane) | 0.414 | 0.359 |
| C=CCC1CN1C(=C)C + BrBr (bromine) ⇌ C=C(C)N1CC1CC(Br)CBr | -1.274 | -0.737 |
| C=CCC1CN1C(=C)C + ClCl (chlorine) ⇌ C=CCC1(Cl)CN1C(=C)C + Cl (hydrogen chloride) | -1.296 | -1.263 |
| C=CCC1CN1C(=C)C + [H][H] (hydrogen) ⇌ C=CCC1CN1C(C)C | -1.187 | -0.806 |
| C=CCC1CN1C(=C)C + O (water) ⇌ C=CCC1CN1C(C)(C)O | -0.626 | -0.120 |
| C=CCC1CN1C(=C)C + Br (hydrogen bromide) ⇌ C=C(C)N1CC1CCCBr | -0.733 | -0.269 |
| C=CCC1CN1C(=C)C + Br (hydrogen bromide) ⇌ C=CCC1CN1C(C)(C)Br | -0.889 | -0.400 |
| C=CCC1CN1C(=C)C + C (methane) ⇌ C=C(C)N1CC1C + C=CC (propene) | 0.123 | 0.038 |
| C=CCC1CN1C1CC1 + C (methane) ⇌ C=CC (propene) + CC1CN1C1CC1 | 0.119 | 0.035 |
| C=CCC1CN1C1CC1 + Cl (hydrogen chloride) ⇌ CC(Cl)CC1CN1C1CC1 | -0.815 | -0.335 |
| C=CCC1CN1C1CC1 + ClCl (chlorine) ⇌ C=CC(Cl)C1CN1C1CC1 + Cl (hydrogen chloride) | -1.304 | -1.281 |
| C=CCC1CN1C1CC1 + [H][H] (hydrogen) ⇌ CCCC1CN1C1CC1 | -1.312 | -0.939 |
| C=CCC1CN1C1CC1 + Cl (hydrogen chloride) ⇌ ClCCCC1CN1C1CC1 | -0.662 | -0.191 |
| C=CCC1CN1C1CC1 + [H][H] (hydrogen) ⇌ C=CCC1CN1CCC | -1.597 | -1.251 |
| C=CCC1CN1C1CC1 + Br (hydrogen bromide) ⇌ CC(Br)CC1CN1C1CC1 | -0.862 | -0.365 |
| C=CCC1CN1C1CC1 + [H][H] (hydrogen) ⇌ C=CCC1CN1C(C)C | -1.757 | -1.403 |
| C=CCC1CN1CC#N + Br (hydrogen bromide) ⇌ N#CCN1CC1CCCBr | -0.766 | -0.272 |
| C=CCC1CN1CC#N + ClCl (chlorine) ⇌ C=CCC1CN1C(Cl)C#N + Cl (hydrogen chloride) | -1.077 | -1.047 |
| C=CCC1CN1CC#N + C (methane) ⇌ C#N (hydrogen cyanide) + C=CCC1CN1CC | 0.282 | 0.270 |
| C=CCC1CN1CC#N + C (methane) ⇌ C=CC (propene) + CC1CN1CC#N | 0.105 | 0.025 |
| C=CCC1CN1CC#N + C=CC=C (1,3-butadiene) ⇌ N#CCN1CC1CC1CC=CCC1 | -1.683 | -1.027 |
| C=CCC1CN1CC#N + Cl (hydrogen chloride) ⇌ N#CCN1CC1CCCCl | -0.669 | -0.185 |
| C=CCC1CN1CC#N + Br (hydrogen bromide) ⇌ CC(Br)CC1CN1CC#N | -0.861 | -0.374 |
| C=CCC1CN1CC#N + [H][H] (hydrogen) ⇌ CCCC1CN1CC#N | -1.321 | -0.947 |
| C=CCC1CN1OC(F)(F)F + BrBr (bromine) ⇌ FC(F)(F)ON1CC1CC(Br)CBr | -1.293 | -0.750 |
| C=CCC1CN1OC(F)(F)F + Cl (hydrogen chloride) ⇌ CC(Cl)CC1CN1OC(F)(F)F | -0.800 | -0.316 |
| C=CCC1CN1OC(F)(F)F + O (water) ⇌ OCCCC1CN1OC(F)(F)F | -0.394 | 0.122 |
| C=CCC1CN1OC(F)(F)F + Br (hydrogen bromide) ⇌ FC(F)(F)ON1CC1CCCBr | -0.775 | -0.278 |
| C=CCC1CN1OC(F)(F)F + ClCl (chlorine) ⇌ C=CCC1C(Cl)N1OC(F)(F)F + Cl (hydrogen chloride) | -1.177 | -1.156 |
| C=CCC1CN1OC(F)(F)F + C (methane) ⇌ C=CC (propene) + CC1CN1OC(F)(F)F | 0.106 | 0.014 |
| C=CCC1CN1OC(F)(F)F + C=CC=C (1,3-butadiene) ⇌ FC(F)(F)ON1CC1CC1CC=CCC1 | -1.744 | -1.078 |
| C=CCC1CN1OC(F)(F)F + Br (hydrogen bromide) ⇌ CC(Br)CC1CN1OC(F)(F)F | -0.880 | -0.386 |